Computed bond strengths (isolated molecules, 298.15 K, from a machine-learned potential, ±0.02 eV):

**O=Cc1cccc(Cl)n1**

bond: radicals formed; bond dissociation enthalpy (eV)
C-C: [CH]=O (formyl radical) + Clc1ccc[c]n1; 4.092
C-Cl: O=Cc1ccc[c]n1 + [Cl] (chlorine atom); 4.031
C-H: O=[C]c1cccc(Cl)n1 + [H] (hydrogen atom); 4.064
C-H: O=Cc1[c]ccc(Cl)n1 + [H] (hydrogen atom); 5.037
C-H: O=Cc1c[c]cc(Cl)n1 + [H] (hydrogen atom); 4.892
C-H: O=Cc1cc[c]c(Cl)n1 + [H] (hydrogen atom); 4.984

**CC(C)CC(C)OC(=O)CCF**

C-C: [CH3] (methyl radical) + C[CH]CC(C)OC(=O)CCF; 3.843
C-C: C[CH]C (isopropyl radical) + [CH2]C(C)OC(=O)CCF; 3.859
C-C: [CH2]C(C)C + C[CH]OC(=O)CCF; 3.883
C-C: CC(C)C[CH]OC(=O)CCF + [CH3] (methyl radical); 3.901
C-O: C[CH]CC(C)C + [O]C(=O)CCF; 3.993
C-O: CC(C)CC(C)[O] + O=[C]CCF; 4.439
C-C: CC(C)CC(C)O[C]=O + [CH2]CF; 4.041
C-C: [CH2]C(=O)OC(C)CC(C)C + [CH2]F; 3.816
C-F: [CH2]CC(=O)OC(C)CC(C)C + [F] (fluorine atom); 4.874
C-H: [CH2]C(C)CC(C)OC(=O)CCF + [H] (hydrogen atom); 4.415
C-H: C[C](C)CC(C)OC(=O)CCF + [H] (hydrogen atom); 4.197
C-H: CC(C)[CH]C(C)OC(=O)CCF + [H] (hydrogen atom); 4.345
C-H: C[C](CC(C)C)OC(=O)CCF + [H] (hydrogen atom); 4.297
C-H: [CH2]C(CC(C)C)OC(=O)CCF + [H] (hydrogen atom); 4.468
C-H: CC(C)CC(C)OC(=O)[CH]CF + [H] (hydrogen atom); 4.160
C-H: CC(C)CC(C)OC(=O)C[CH]F + [H] (hydrogen atom); 4.349

**c1nncc2c1CCC2**

C-H: [c]1nncc2c1CCC2 + [H] (hydrogen atom); 4.698
C-H: [CH]1CCc2cnncc21 + [H] (hydrogen atom); 3.804
C-H: [CH]1Cc2cnncc2C1 + [H] (hydrogen atom); 4.216

**CCCCc1cccc(C=O)c1**

C-C: [CH3] (methyl radical) + [CH2]CCc1cccc(C=O)c1; 3.886
C-C: [CH2]C (ethyl radical) + [CH2]Cc1cccc(C=O)c1; 3.874
C-C: [CH2]CC + [CH2]c1cccc(C=O)c1; 3.366
C-C: [CH2]CCC + O=Cc1c[c]ccc1; 4.480
C-C: CCCCc1c[c]ccc1 + [CH]=O (formyl radical); 4.302
C-H: [CH2]CCCc1cccc(C=O)c1 + [H] (hydrogen atom); 4.391
C-H: C[CH]CCc1cccc(C=O)c1 + [H] (hydrogen atom); 4.283
C-H: CC[CH]Cc1cccc(C=O)c1 + [H] (hydrogen atom); 4.312
C-H: CCC[CH]c1cccc(C=O)c1 + [H] (hydrogen atom); 3.826
C-H: CCCCc1[c]ccc(C=O)c1 + [H] (hydrogen atom); 4.883
C-H: CCCCc1c[c]cc(C=O)c1 + [H] (hydrogen atom); 4.895
C-H: CCCCc1cc[c]c(C=O)c1 + [H] (hydrogen atom); 4.927
C-H: CCCCc1cccc([C]=O)c1 + [H] (hydrogen atom); 3.943
C-H: CCCCc1[c]c(C=O)ccc1 + [H] (hydrogen atom); 4.913

**O=C1CC(Cc2ccccc2)C(=O)O1**

C-C: O=C1[CH]CC(=O)O1 + [CH2]c1ccccc1 (benzyl radical); 3.158
C-C: [CH2]C1CC(=O)OC1=O + [c]1ccccc1 (phenyl radical); 4.531
C-H: O=C1[CH]C(Cc2ccccc2)C(=O)O1 + [H] (hydrogen atom); 4.110
C-H: O=C1C[C](Cc2ccccc2)C(=O)O1 + [H] (hydrogen atom); 3.918
C-H: O=C1CC([CH]c2ccccc2)C(=O)O1 + [H] (hydrogen atom); 3.904
C-H: O=C1CC(Cc2[c]cccc2)C(=O)O1 + [H] (hydrogen atom); 4.859
C-H: O=C1CC(Cc2c[c]ccc2)C(=O)O1 + [H] (hydrogen atom); 4.893
C-H: O=C1CC(Cc2cc[c]cc2)C(=O)O1 + [H] (hydrogen atom); 4.907

**N#Cc1cccc(OCC(N)=O)c1**

C-C: [C]#N + NC(=O)COc1c[c]ccc1; 5.768
C-O: N#Cc1c[c]ccc1 + NC(=O)C[O]; 4.376
C-O: N#Cc1cccc([O])c1 + [CH2]C(N)=O; 2.847
C-C: [CH2]Oc1cccc(C#N)c1 + N[C]=O; 3.693
C-N: N#Cc1cccc(OC[C]=O)c1 + [NH2] (amino radical); 4.401
C-H: N#Cc1[c]ccc(OCC(N)=O)c1 + [H] (hydrogen atom); 5.014
C-H: N#Cc1c[c]cc(OCC(N)=O)c1 + [H] (hydrogen atom); 4.921
C-H: N#Cc1cc[c]c(OCC(N)=O)c1 + [H] (hydrogen atom); 4.917
C-H: N#Cc1cccc(O[CH]C(N)=O)c1 + [H] (hydrogen atom); 3.968
N-H: N#Cc1cccc(OCC([NH])=O)c1 + [H] (hydrogen atom); 5.015
C-H: N#Cc1[c]c(OCC(N)=O)ccc1 + [H] (hydrogen atom); 4.986

**COC(=O)c1ccc(Cc2ccccc2)[nH]1**

C-O: [CH3] (methyl radical) + [O]C(=O)c1ccc(Cc2ccccc2)[nH]1; 3.843
C-O: C[O] (methoxy radical) + O=[C]c1ccc(Cc2ccccc2)[nH]1; 4.348
C-C: CO[C]=O + [c]1ccc(Cc2ccccc2)[nH]1; 5.144
C-C: COC(=O)c1cc[c][nH]1 + [CH2]c1ccccc1 (benzyl radical); 4.304
C-C: [CH2]c1ccc(C(=O)OC)[nH]1 + [c]1ccccc1 (phenyl radical); 3.829
C-H: [CH2]OC(=O)c1ccc(Cc2ccccc2)[nH]1 + [H] (hydrogen atom); 4.289
C-H: COC(=O)c1[c]cc(Cc2ccccc2)[nH]1 + [H] (hydrogen atom); 5.200
C-H: COC(=O)c1c[c]c(Cc2ccccc2)[nH]1 + [H] (hydrogen atom); 5.180
C-H: COC(=O)c1ccc([CH]c2ccccc2)[nH]1 + [H] (hydrogen atom); 3.488
C-H: COC(=O)c1ccc(Cc2[c]cccc2)[nH]1 + [H] (hydrogen atom); 4.886
C-H: COC(=O)c1ccc(Cc2c[c]ccc2)[nH]1 + [H] (hydrogen atom); 4.883
C-H: COC(=O)c1ccc(Cc2cc[c]cc2)[nH]1 + [H] (hydrogen atom); 4.898
N-H: COC(=O)C1=CC=C(Cc2ccccc2)[N]1 + [H] (hydrogen atom); 4.226

**C=CC(=N)CSC**

C-C: [CH]=C (vinyl radical) + CSC[C]=N; 4.433
C-C: C=C[C]=N + [CH2]SC; 3.535
C-S: [CH2]C(=N)C=C + C[S]; 2.844
C-S: C=CC(=N)C[S] + [CH3] (methyl radical); 3.228
C-H: [CH]=CC(=N)CSC + [H] (hydrogen atom); 4.787
C-H: C=[C]C(=N)CSC + [H] (hydrogen atom); 4.566
N-H: C=CC(=[N])CSC + [H] (hydrogen atom); 3.989
C-H: C=CC(=N)[CH]SC + [H] (hydrogen atom); 3.727
C-H: [CH2]SCC(=N)C=C + [H] (hydrogen atom); 4.101